## Calculated geometry (gas phase, Å, at the energy minimum)

52
C15H29N3O4S
C 2.0890 -0.0825 -0.8164
C -2.2057 -1.1791 0.7534
C 4.6338 -0.0624 -0.9739
H -1.4515 -1.8365 3.5716
C 3.3054 -1.9626 -1.9369
H 2.7291 -2.1891 -2.8356
C -1.1455 1.1655 0.7166
H -3.2330 0.3021 2.8081
C -1.4901 -0.0786 1.5359
H -1.6984 0.4113 3.6778
H -1.7227 -0.0755 -1.8370
O -3.4894 -0.7525 0.2967
H 1.3567 1.1741 0.5781
C -2.2269 -0.1022 2.8755
H -0.4398 -2.1164 0.0412
C 3.3814 0.6555 -0.4486
H -3.3879 -0.1394 -0.4414
H -1.8419 -2.3692 -1.0012
H -0.5568 1.8525 1.3308
H 3.8924 -0.1545 -2.9816
O -1.8673 3.5688 0.0143
O 0.6291 2.8924 -0.9451
H -0.1461 -0.7975 -2.0015
H 3.3229 1.6728 -0.8383
H -3.2281 2.6286 2.3349
H 5.2164 -1.2585 -2.6835
H 5.4304 0.6596 -1.1518
C -3.6937 2.3764 1.3863
H 1.4226 -2.1452 -0.8814
N 0.0031 1.7489 -1.5167
C 4.3109 -0.8415 -2.2428
S -2.4632 2.2579 0.1343
N -2.3268 -1.5389 3.1627
H 1.8087 0.2095 -1.8321
H -0.4948 -0.4781 1.7551
H 2.7826 -1.8414 0.1770
H -0.8602 2.0536 -1.9566
H -4.3290 3.1936 1.0493
H 3.8401 -2.8758 -1.6713
C -0.2431 0.7161 -0.5045
C -2.4887 -2.2162 1.8548
H 3.4372 0.7288 0.6419
C 2.3505 -1.5823 -0.7934
C -1.3171 -1.6333 -0.3897
H -0.0888 3.4131 -0.5496
H -1.8152 -3.0694 1.7883
N 1.0227 0.3370 0.1132
H -3.5108 -2.5698 1.7344
H 5.0077 -0.7596 -0.2204
O -3.0915 1.7059 -1.0430
C -0.8755 -0.4582 -1.2668
H -4.2434 1.4423 1.4290

Structure: CS(=O)(=O)[C@H]1[C@H]2CNC[C@]2(O)CC[C@]1(NO)NC1CCCCC1

52
C15H29N3O4S
C -2.4658 3.6604 0.4492
C -0.2990 -0.4222 0.9785
C -1.1604 2.1283 -1.6810
C 2.4624 -2.8765 -0.5650
H 0.0696 -2.4616 1.4931
C -2.6099 4.0740 -1.0101
H -0.8102 -4.6020 0.7530
H 2.4924 -3.8812 -0.1440
N 3.8308 -2.3566 -0.6817
H -1.2450 -4.8974 -0.9541
H 2.9318 0.7432 1.3654
C 3.7457 -0.8810 -0.5849
C 0.8423 0.3509 1.6407
H -0.5103 4.1627 -1.4540
H -0.1361 2.1947 0.1849
H 0.4380 1.2842 2.0330
S -0.8075 -2.6677 -0.6033
O -0.4113 -2.4048 -1.9526
H -3.3465 3.9558 1.0210
O -1.0092 -1.3829 3.0369
C -2.2418 2.1565 0.5828
H -2.1267 1.8700 1.6265
N -1.4096 -0.5201 1.9503
H -2.1378 -1.0598 1.4887
H 4.0048 -0.4177 -1.5348
H 0.7380 -0.1032 -1.3547
O 1.6854 -0.2565 -1.5172
C 2.0534 0.6103 0.7319
H -1.5903 -0.2231 -0.5850
H 2.2305 -1.9397 1.3147
C 1.7613 -1.8485 0.3273
C 0.2474 -1.8513 0.6052
H -2.7432 5.1538 -1.0892
H -3.5082 3.6098 -1.4283
O -2.1671 -2.3672 -0.2128
H 4.3673 -2.7010 0.1023
H -1.6140 4.1902 0.8881
H -0.2666 1.8262 -2.2285
N -0.7749 0.2548 -0.2156
H -3.1195 1.6207 0.2034
H 4.4285 -0.5153 0.1816
H 0.4662 -4.6590 -0.5146
H 1.1489 -0.2368 2.5058
H -1.5131 3.8920 -2.8668
C -0.5584 -4.3875 -0.2816
H -2.0046 1.5859 -2.1211
C -1.0232 1.7035 -0.2211
H -1.1471 -0.8256 3.8049
C 2.2842 -0.5317 -0.2642
C -1.3948 3.6288 -1.8150
H 1.9290 1.5296 0.1596
H 1.9944 -2.9087 -1.5476

Structure: CS(=O)(=O)[C@H]1[C@H]2CNC[C@]2(O)CC[C@@]1(NO)NC1CCCCC1

52
C15H29N3O4S
H 2.4077 -1.0978 -0.7610
C 2.5096 -0.1431 -3.7546
H -0.5808 2.0137 -2.9176
C -0.7828 -2.1497 3.9253
O 3.3229 0.6300 -0.7992
N 0.0349 -0.7108 0.0529
H 1.4788 1.4970 -2.0218
C -0.5008 2.1246 0.4970
H 3.2617 -0.1410 -2.9711
H 3.9077 0.8393 -0.0685
H 0.9988 -2.9140 1.6038
C 0.8974 1.5361 0.5408
H -2.2939 -1.1971 1.4916
S 0.9273 -0.5026 -3.0584
C 0.9967 0.2904 -0.3373
O -0.0509 -0.3033 -4.0880
H 2.4575 0.8219 -4.2513
H 1.9403 -1.4667 1.9074
C -2.4516 2.6481 -0.9959
H 1.1866 1.2733 1.5585
H -0.9414 -2.7040 4.8502
H -1.1089 -3.7663 2.5606
H 1.6231 2.2629 0.1754
H -2.3193 0.5932 -3.0483
H -2.8952 3.1225 -0.1194
O -0.2308 3.7112 -1.3135
H -1.5393 -2.5161 0.6220
C -0.9250 2.5344 -0.9096
C -0.6513 1.4645 -1.9782
O 1.0206 -1.8000 -2.4280
N -2.9383 1.2834 -1.1579
H -1.2131 1.3938 0.8825
H -0.3667 4.3847 -0.6427
H -0.5652 3.0048 1.1441
H 1.1716 -1.2453 4.1298
C 0.7173 -2.0826 3.5965
C -1.9492 0.6158 -2.0263
C -1.5438 -2.7865 2.7699
H -1.1769 -1.1444 4.0957
H 2.6904 -0.9350 -4.4782
H -0.2559 -0.1966 2.0347
H 1.2126 -2.9851 3.9572
H -2.7062 3.2387 -1.8791
H -2.5868 -2.9600 3.0339
C -0.1416 -1.1098 1.4459
C -1.4576 -1.8994 1.5207
H -1.8005 -0.4079 -1.6978
N 2.3643 -0.2604 -0.1851
H 0.1028 -1.5182 -0.5548
H -2.9329 0.8252 -0.2561
C 0.9748 -1.9325 2.0882
C 0.7012 0.7667 -1.7850

Structure: CS(=O)(=O)[C@H]1[C@H]2CNC[C@@]2(O)CC[C@@]1(NO)NC1CCCCC1

34
C8H13BN4O7S
S 1.9688 -1.3634 -1.7911
H 1.1907 -1.4543 0.9875
O 2.7147 -0.8078 -2.8817
O 0.7251 -2.0379 -2.0477
H -0.5586 0.1726 -2.2383
C -2.1966 0.0495 3.4778
C 1.0888 1.1736 -1.3061
H 1.0137 0.2460 1.3945
O -2.4009 2.5597 -1.9748
H -0.8238 -1.3682 -0.4222
H -1.0529 1.4334 0.3451
N -2.1857 -0.3429 5.5487
C 0.8605 -0.4897 0.5997
C -1.3682 -0.8942 1.5423
H -2.7604 1.9133 -1.3573
H 2.5200 -2.9205 -0.0845
O -0.3808 3.0380 -3.0926
B -1.1005 2.2673 -2.2375
N -1.1541 0.6764 -0.3247
O -1.6038 -1.9792 1.9686
C -0.4110 1.0157 -1.5530
H 1.6147 1.3673 -2.2395
O -3.4790 -0.0498 5.1101
H 2.7099 0.2002 -0.2726
C -0.6436 -0.5491 0.2711
N -1.4179 -0.2808 4.5591
H 3.9484 -1.9913 -0.6626
H 3.2394 -3.2778 -1.6726
N -3.4472 0.1940 3.7802
H -0.9084 3.7419 -3.4768
H 1.2580 2.0376 -0.6570
O -1.6864 0.2631 2.2541
C 1.6977 -0.0455 -0.6017
C 3.0295 -2.4973 -0.9447

Structure: CS(=O)(=O)[C@H]1C[C@H](B(O)O)N[C@H](C(=O)Oc2nnon2)C1